**Conformers, calculated (gas phase, atoms numbered as in the SMILES, hydrogens last, ±0.4 kJ/mol)**

C[C@H](O)N=O

conformer: shape | ΔE (kJ/mol)
1: C1-C2-O3-H10 -130°; C1-C2-N4-O5 127°; hydrogen bond O3-H···O5 1.93 Å | 0.00
2: C1-C2-O3-H10 -56°; C1-C2-N4-O5 -90° | 13.59
3: C1-C2-O3-H10 -179°; C1-C2-N4-O5 -81° | 13.82

CC[C@H](C#N)N=O

1: C1-C2-C3-C4 -60°; C2-C3-N6-O7 -97° | 0.00
2: C1-C2-C3-C4 -175°; C2-C3-N6-O7 -110° | 1.43
3: C1-C2-C3-C4 -61°; C2-C3-N6-O7 -5° | 2.72
4: C1-C2-C3-C4 -167°; C2-C3-N6-O7 7° | 5.49

CC[C@H](C)N=O

1: C1-C2-C3-C4 -177°; C2-C3-N5-O6 -121° | 0.00
2: C1-C2-C3-C4 -65°; C2-C3-N5-O6 -117° | 2.45
3: C1-C2-C3-C4 -171°; C2-C3-N5-O6 16° | 4.01
4: C1-C2-C3-C4 53°; C2-C3-N5-O6 -122° | 5.51